Boat cut from copper, Cu38, computed:

Root-mean-square spreads of the atoms along three axes (Å): as cut 3.6 × 3.1 × 1.2, relaxed 2.8 × 2.2 × 1.4

Energy released: 13.2 eV, error not measured

As cut (Å):
Cu (-5.34, 0.03, 1.79); Cu (-3.58, -1.83, 1.76); Cu (-3.58, -0.03, 0.02); Cu (-3.57, 1.80, -1.77); Cu (-3.57, 1.78, 1.81); Cu (-1.84, -0.01, -1.79); Cu (-1.79, 0.00, 1.80); Cu (-1.78, 1.79, 0.02); Cu (-0.02, -1.81, 1.82); Cu (-0.03, -0.00, -0.00); Cu (-0.01, -0.01, 3.60); Cu (0.01, 0.00, 7.16); Cu (0.03, 0.01, 10.78); Cu (-0.01, 1.77, -1.82); Cu (-0.01, 1.80, 1.81); Cu (-0.02, 1.77, 5.39); Cu (-0.01, 1.78, 8.99); Cu (1.76, -0.00, -1.78); Cu (1.82, -0.00, 1.76); Cu (1.80, 0.03, 5.39); Cu (1.83, 0.01, 8.98); Cu (1.79, 1.84, 0.01); Cu (1.81, 1.81, 3.56); Cu (1.79, 1.81, 7.18); Cu (1.78, 1.78, 10.81); Cu (3.60, -1.79, 1.80); Cu (3.58, 0.06, 0.02); Cu (3.59, -0.03, 7.17); Cu (3.58, 1.82, -1.81); Cu (3.58, 1.81, 1.79); Cu (3.58, 1.76, 5.40); Cu (5.38, 0.01, -1.81); Cu (5.40, -0.01, 1.83); Cu (5.39, -0.02, 5.41); Cu (5.39, 1.76, 0.02); Cu (5.41, 1.79, 3.60); Cu (7.19, -1.81, 1.80); Cu (7.18, 1.77, 1.82)

Relaxed (Å):
Cu -2.35 -0.98 2.56
Cu -1.27 -1.95 0.64
Cu -2.61 0.12 0.13
Cu -1.76 1.39 -1.80
Cu -2.76 1.34 2.32
Cu -0.46 -0.50 -1.11
Cu -0.63 0.42 1.37
Cu -1.55 2.46 0.43
Cu 0.07 -1.55 2.67
Cu 1.11 -1.51 0.46
Cu -0.84 0.50 3.83
Cu -0.15 0.05 6.19
Cu 0.84 -0.12 8.41
Cu 0.43 1.70 -0.87
Cu -0.98 2.79 2.86
Cu -0.57 2.38 5.32
Cu 0.21 2.05 7.68
Cu 2.00 -0.11 -1.41
Cu 1.69 0.46 1.82
Cu 1.45 -0.43 4.31
Cu 2.27 -0.75 6.57
Cu 0.82 2.69 1.25
Cu 1.19 2.06 3.60
Cu 1.69 1.57 5.90
Cu 2.76 1.26 7.96
Cu 2.54 -1.72 2.50
Cu 3.46 -0.79 0.41
Cu 4.02 0.82 5.83
Cu 2.75 1.75 -0.05
Cu 3.09 2.72 2.15
Cu 3.27 2.86 4.61
Cu 4.44 0.58 -1.27
Cu 3.54 0.65 3.39
Cu 5.73 0.13 4.22
Cu 4.77 1.09 1.19
Cu 5.25 2.33 3.29
Cu 3.76 -1.40 4.65
Cu 4.89 -1.14 2.33

Bracelet cut from silver chloride, Ag20Cl20:

Root-mean-square spreads of the atoms along three axes (Å): as cut 5.8 × 5.0 × 1.3, relaxed 4.0 × 2.3 × 1.9

Energy released: 26.5 eV, ±2%

As cut (Å):
Ag (-8.13, -2.72, -0.01); Ag (-8.09, 0.02, -2.70); Cl (-8.06, 0.00, -0.00); Cl (-8.12, 2.73, -2.70); Ag (-8.09, 2.70, 0.01); Ag (-5.41, -5.42, 0.02); Cl (-5.44, -2.70, 0.03); Cl (-5.41, 2.70, -0.00); Ag (-5.38, 5.38, 0.02); Ag (-2.71, -8.12, -0.01); Cl (-2.69, -5.42, -0.01); Cl (-2.69, 5.40, 0.02); Cl (-2.69, 8.09, -2.68); Ag (-2.68, 8.13, -0.00); Ag (-0.02, -8.09, -2.69); Cl (0.03, -8.10, 0.01); Ag (-0.00, 8.10, -2.70); Cl (0.03, 8.10, 0.01); Ag (2.68, -8.09, -0.01); Cl (2.66, -5.42, 0.04); Cl (2.66, 5.39, -0.03); Cl (2.74, 8.09, -2.69); Ag (2.73, 8.09, 0.02); Ag (5.42, -5.39, 0.01); Cl (5.39, -2.72, 0.00); Cl (5.40, -0.01, -2.71); Ag (5.40, 0.01, -0.00); Ag (5.40, 2.73, -2.72); Cl (5.41, 2.64, -0.01); Cl (5.39, 5.43, -2.67); Ag (5.41, 5.42, -0.01); Cl (8.07, -2.69, -2.67); Ag (8.08, -2.68, -0.01); Ag (8.11, -0.03, -2.71); Cl (8.10, -0.01, 0.00); Ag (8.10, 0.00, 2.70); Cl (8.10, 2.70, -2.70); Ag (8.12, 2.72, 0.02); Cl (10.79, 0.00, -2.70); Ag (10.79, 0.02, 0.02)

Relaxed (Å):
Ag (-1.99, -4.21, 0.30); Ag (-3.61, -2.65, -1.49); Cl (-4.39, -4.17, 0.13); Cl (-2.37, -1.23, -2.92); Ag (-2.16, -0.25, -0.38); Ag (-0.59, -2.59, -1.89); Cl (0.34, -4.21, -0.26); Cl (-1.71, -1.70, 1.70); Ag (-3.31, -0.41, 2.90); Ag (0.25, 0.23, 2.17); Cl (0.22, 0.82, -0.70); Cl (-5.04, 1.05, 3.60); Cl (-3.86, 1.70, -0.91); Ag (-4.52, 1.65, 1.37); Ag (3.31, 0.61, 0.85); Cl (2.23, -1.21, 2.20); Ag (-1.79, 2.91, -0.38); Cl (-1.29, 2.13, 2.38); Ag (1.76, -1.82, -0.14); Cl (1.92, -1.89, -2.63); Cl (3.28, 3.17, 1.60); Cl (-0.15, 4.72, -0.49); Ag (0.83, 2.98, 1.24); Ag (1.38, 0.51, -3.06); Cl (3.81, 1.30, -1.57); Cl (1.14, 2.47, -4.50); Ag (3.66, 4.17, -0.62); Ag (3.60, 2.67, -4.34); Cl (6.51, 4.49, -0.35); Cl (3.46, 5.02, -2.87); Ag (1.14, 3.94, -2.43); Cl (5.47, -1.64, -4.90); Ag (4.29, -0.40, -3.25); Ag (7.13, -0.26, -3.90); Cl (6.02, 0.01, 1.17); Ag (6.02, 2.37, 0.63); Cl (5.99, 2.36, -4.62); Ag (6.28, 3.36, -2.46); Cl (8.82, 0.74, -2.55); Ag (7.32, 0.26, -0.82)

Cross cut from diamond, C10H16, heated, 1.5 ps at each temperature:

{"temperature (K)": "300", "bonds left from before heating": "100%", "pieces": "1", "outcome": "holds its shape"}
{"temperature (K)": "700", "bonds left from before heating": "100%", "pieces": "1", "outcome": "holds its shape"}
{"temperature (K)": "1100", "bonds left from before heating": "100%", "pieces": "1", "outcome": "holds its shape"}
{"temperature (K)": "1600", "bonds left from before heating": "100%", "pieces": "1", "outcome": "holds its shape"}
{"temperature (K)": "2200", "bonds left from before heating": "100%", "pieces": "1", "outcome": "holds its shape"}

Cup cut from potassium bromide, K34Br34, heated, 1.5 ps at each temperature:

| temperature (K) | bonds left from before heating | pieces | outcome |
| --- | --- | --- | --- |
| 300 | 100% | 1 | bends but holds |
| 700 | 96% | 1 | bends but holds |
| 1100 | 85% | 1 | bends but holds |
| 1600 | 58% | 1 | loses its order and draws into a ball |
| 2200 | 38% | 1 | loses its order |

Dumbbell cut from copper, Cu44:

Root-mean-square spreads of the atoms along three axes (Å): as cut 7.5 × 1.8 × 1.5, relaxed 3.2 × 1.9 × 1.6

Energy released: 13.9 eV, error not measured

House cut from gold, Au32, heated, 1.5 ps at each temperature:

| temperature (K) | bonds left from before heating | pieces | outcome |
| --- | --- | --- | --- |
| 300 | 99% | 1 | holds its shape |
| 700 | 86% | 1 | bends but holds |
| 1100 | 81% | 1 | rearranges |
| 1600 | 77% | 1 | rearranges |
| 2200 | 56% | 1 | loses its order |

Relaxed (Å):
Au (-1.90, -1.90, 4.13); Au (-1.84, -1.83, 7.87); Au (-1.90, 0.08, 2.15); Au (-2.11, 0.06, 6.01); Au (-2.10, 1.98, 4.09); Au (-1.90, 1.95, 7.96); Au (-1.82, 3.86, 2.21); Au (-1.90, 3.93, 5.98); Au (0.08, -1.90, 2.14); Au (0.06, -2.11, 6.01); Au (0.03, 0.03, 4.07); Au (0.04, 0.05, 8.16); Au (0.05, 1.97, 1.94); Au (0.03, 2.00, 6.04); Au (0.06, 4.13, 4.09); Au (0.08, 3.92, 7.97); Au (1.97, -2.10, 4.09); Au (1.94, -1.89, 7.97); Au (1.97, 0.06, 1.94); Au (2.00, 0.03, 6.04); Au (2.00, 2.00, 4.07); Au (1.97, 1.96, 8.17); Au (1.94, 3.92, 2.14); Au (1.97, 4.13, 6.02); Au (3.85, -1.83, 2.21); Au (3.92, -1.90, 5.98); Au (4.13, 0.05, 4.09); Au (3.93, 0.09, 7.96); Au (3.92, 1.94, 2.14); Au (4.13, 1.97, 6.01); Au (3.92, 3.93, 4.12); Au (3.85, 3.84, 7.90)